# Isomers of C18H30N2O2S2 (computed, gas phase, 298.15 K, from a machine-learned potential, ±1.4 kJ/mol)

isomer,relative enthalpy (kJ/mol)
COC[C@H](CNC1CCCCC1)[C@@H]1CSC[C@H]1COc1nccs1,11
COC[C@H](CNC1CCCCC1)[C@H]1CSC[C@@H]1COc1nccs1,1
COC[C@H](CNC1CCCCC1)[C@@H]1CSC[C@@H]1COc1nccs1,0
COC[C@H](CNC1CCCCC1)[C@H]1CSC[C@H]1COc1nccs1,0